**Electron affinities of radicals, calculated (gas phase, 298.15 K, from a machine-learned potential, ±2 kJ/mol)**

{"radical": "CN(C)C1CCCC([NH])N1", "anion": "CN(C)C1CCCC([NH-])N1", "electron_affinity_kj_per_mol": 110.3}
{"radical": "CN(C)C1CCCC(N)[N]1", "anion": "CN(C)C1CCCC(N)[N-]1", "electron_affinity_kj_per_mol": 124.8}
{"radical": "[NH]C(=O)CN=CCCc1ccccc1", "anion": "[NH-]C(=O)CN=CCCc1ccccc1", "electron_affinity_kj_per_mol": 297.8}
{"radical": "NC(=O)[CH]N=CCCc1ccccc1", "anion": "NC(=O)[CH-]N=CCCc1ccccc1", "electron_affinity_kj_per_mol": 164.8}
{"radical": "CC(C)(C)[CH]C(=O)C=CCO", "anion": "CC(C)(C)[CH-]C(=O)C=CCO", "electron_affinity_kj_per_mol": 211.8}
{"radical": "CC(C)(C)CC(=O)C=CC[O]", "anion": "CC(C)(C)CC(=O)C=CC[O-]", "electron_affinity_kj_per_mol": 231.7}
{"radical": "[O]c1nccs1", "anion": "[O-]c1nccs1", "electron_affinity_kj_per_mol": 254.2}
{"radical": "[NH]C(=O)CCc1ccccc1", "anion": "[NH-]C(=O)CCc1ccccc1", "electron_affinity_kj_per_mol": 286.9}
{"radical": "NC(=O)[CH]Cc1ccccc1", "anion": "NC(=O)[CH-]Cc1ccccc1", "electron_affinity_kj_per_mol": 161.4}
{"radical": "C=CCOC[O]", "anion": "C=CCOC[O-]", "electron_affinity_kj_per_mol": 227.2}
{"radical": "C=CC([S])CC(C=C)CO", "anion": "C=CC([S-])CC(C=C)CO", "electron_affinity_kj_per_mol": 236.5}
{"radical": "O=C[C]1CC(C2CC2)C(=O)O1", "anion": "O=C[C-]1CC(C2CC2)C(=O)O1", "electron_affinity_kj_per_mol": 182.6}
{"radical": "O=CC1C[C](C2CC2)C(=O)O1", "anion": "O=CC1C[C-](C2CC2)C(=O)O1", "electron_affinity_kj_per_mol": 185.4}